Calculated proton affinity by substituent (gas phase, 298.15 K, machine-learned potential, ±0.02 eV)

substituent: molecule; product; proton affinity (eV)
cyano: CN1CCN(C#N)CC1; CN1CC[NH+](C#N)CC1; 8.424
nitro: CN1CCN([N+](=O)[O-])CC1; CN1CC[NH+]([N+](=O)[O-])CC1; 8.609
trifluoromethyl: CN1CCN(C(F)(F)F)CC1; CN1CC[NH+](C(F)(F)F)CC1; 8.959
fluoro: CN1CCN(F)CC1; CN1CC[NH+](F)CC1; 9.132
ethynyl: C#CN1CCN(C)CC1; C#C[NH+]1CCN(C)CC1; 9.188
chloro: CN1CCN(Cl)CC1; CN1CC[NH+](Cl)CC1; 9.238
bromo: CN1CCN(Br)CC1; CN1CC[NH+](Br)CC1; 9.425
hydroxy: CN1CCN(O)CC1; CN1CC[NH+](O)CC1; 9.459
mercapto: CN1CCN(S)CC1; CN1CC[NH+](S)CC1; 9.466
methoxy: CON1CCN(C)CC1; CO[NH+]1CCN(C)CC1; 9.617
methylthio: CSN1CCN(C)CC1; CS[NH+]1CCN(C)CC1; 9.669
vinyl: C=CN1CCN(C)CC1; C=C[NH+]1CCN(C)CC1; 9.684
amino: CN1CCN(N)CC1; CN1CC[NH+](N)CC1; 9.765
acetoxy: CC(=O)ON1CCN(C)CC1; CC(=O)O[NH+]1CCN(C)CC1; 9.768
H: CN1CCNCC1; CN1CC[NH2+]CC1; 9.820
hydroxymethyl: CN1CCN(CO)CC1; CN1CC[NH+](CO)CC1; 9.860
phenyl: CN1CCN(c2ccccc2)CC1; CN1CC[NH+](c2ccccc2)CC1; 9.946
dimethylamino: CN1CCN(N(C)C)CC1; CN1CC[NH+](N(C)C)CC1; 9.960
cyclopropyl: CN1CCN(C2CC2)CC1; CN1CC[NH+](C2CC2)CC1; 9.991
ethyl: CCN1CCN(C)CC1; CC[NH+]1CCN(C)CC1; 10.097
aminomethyl: CN1CCN(CN)CC1; CN1CC[NH+](CN)CC1; 10.154
benzyl: CN1CCN(Cc2ccccc2)CC1; CN1CC[NH+](Cc2ccccc2)CC1; 10.159
isopropyl: CC(C)N1CCN(C)CC1; CC(C)[NH+]1CCN(C)CC1; 10.194
tert-butyl: CN1CCN(C(C)(C)C)CC1; CN1CC[NH+](C(C)(C)C)CC1; 10.271